Reaction energies, computed (gas phase, 298.15 K, ±3 kJ/mol):

reaction: type; heat of reaction (kJ/mol); ΔG (kJ/mol); log10 K
N#COc1ncnc([N+](=O)[O-])n1 + O → N#COc1ncncn1 + O[N+](=O)[O-]: reverse of the nitration of the aromatic ring with nitric acid; 81; 76; -13.2